Computed heats of reaction (isolated molecules, 298.15 K, machine-learned potential, ±0.6 kcal/mol):

reaction: reaction enthalpy (kcal/mol) | Gibbs energy of reaction (kcal/mol)
CC(C#N)c1ccco1 + ClCl -> N#CC(CCl)c1ccco1 + Cl: -26.8 | -26.3
N#CCCC(N)=NO + ClCl -> N#CC(Cl)CC(N)=NO + Cl: -23.2 | -22.7
OC1C=COC1 + BrBr -> OC1COC(Br)C1Br: -26.6 | -15.2